## Computed vibrations (isolated molecules, harmonic)

### N/C=C/[C@H](O)c1ccco1, C7H9NO2

Vibrational wavenumbers, cm⁻¹: 44, 58, 127, 196, 207, 253, 293, 349, 372, 391, 497, 543, 610, 618, 671, 743, 773, 827, 840, 879, 898, 959, 970, 1018, 1045, 1070, 1103, 1148, 1173, 1215, 1234, 1239, 1278, 1316, 1330, 1378, 1412, 1444, 1554, 1648, 1658, 1730, 2994, 3155, 3170, 3261, 3283, 3293, 3574, 3681, 3840
Zero-point energy: 403 kJ/mol
Entropy at 298.15 K (vibrations below 60 cm^-1 counted as 60): 408.5 J/(mol K)
Rotational constants (GHz): 2.601, 0.768, 0.636

### COC(=O)[C@H](CCl)c1ccccc1, C10H11ClO2

Vibrational wavenumbers, cm⁻¹: 34, 36, 75, 89, 107, 154, 180, 210, 240, 262, 295, 357, 410, 460, 516, 583, 624, 684, 710, 739, 763, 801, 855, 862, 889, 936, 992, 998, 1009, 1017, 1026, 1052, 1099, 1111, 1174, 1185, 1193, 1203, 1204, 1220, 1254, 1263, 1321, 1344, 1374, 1398, 1475, 1481, 1490, 1497, 1507, 1532, 1633, 1652, 1794, 3067, 3099, 3104, 3151, 3171, 3177, 3183, 3184, 3192, 3200, 3210
Zero-point energy: 503 kJ/mol
Entropy at 298.15 K (vibrations below 60 cm^-1 counted as 60): 472.5 J/(mol K)
Rotational constants (GHz): 0.972, 0.463, 0.377

### CCO[C@H](C)[Si](C)(C)C(F)(F)C1(C#C[C@H]2CC[C@H](OC)C2)CC1, C18H30F2O2Si

Vibrational wavenumbers, cm⁻¹: 20, 26, 28, 32, 42, 56, 65, 76, 80, 100, 116, 129, 134, 140, 146, 148, 160, 170, 187, 191, 194, 207, 228, 234, 250, 253, 267, 284, 288, 322, 345, 352, 375, 395, 418, 424, 460, 463, 485, 500, 540, 565, 589, 656, 661, 697, 701, 706, 752, 756, 801, 802, 823, 829, 840, 855, 859, 865, 878, 917, 928, 948, 950, 966, 971, 986, 997, 1034, 1036, 1056, 1065, 1070, 1082, 1086, 1093, 1101, 1121, 1134, 1143, 1150, 1157, 1185, 1187, 1190, 1194, 1202, 1226, 1249, 1256, 1284, 1289, 1289, 1304, 1316, 1320, 1328, 1342, 1343, 1347, 1359, 1390, 1399, 1402, 1407, 1435, 1455, 1461, 1464, 1467, 1472, 1478, 1482, 1486, 1492, 1494, 1500, 1504, 1506, 1507, 1509, 1518, 1532, 2300, 2931, 2989, 2993, 2997, 3029, 3032, 3034, 3038, 3048, 3048, 3051, 3052, 3069, 3070, 3104, 3112, 3115, 3117, 3117, 3126, 3127, 3129, 3131, 3134, 3138, 3138, 3153, 3161, 3250, 3262
Zero-point energy: 1181 kJ/mol
Entropy at 298.15 K (vibrations below 60 cm^-1 counted as 60): 761.5 J/(mol K)
Rotational constants (GHz): 0.329, 0.148, 0.138